**Computed reaction enthalpies from bond strengths (isolated molecules, 298.15 K, bond dissociation enthalpies in kJ/mol, machine-learned potential, ±2 kJ/mol)**

CSc1csc(F)n1 + [H][H] (hydrogen) → F (hydrogen fluoride) + CSc1cscn1; broken F-C in CSc1csc(F)n1 512.1, H-H in [H][H] (hydrogen) 435.4; formed F-H in F (hydrogen fluoride) 570.3, C-H in CSc1cscn1 465.7; ΔH 947.5 - 1036.0 = -88.5 kJ/mol

Cc1ccc([N+](=O)[O-])nn1 + CCl (chloromethane) → CCc1ccc([N+](=O)[O-])nn1 + Cl (hydrogen chloride); broken C-H in Cc1ccc([N+](=O)[O-])nn1 384.1, C-Cl in CCl (chloromethane) 349.7; formed C-C in CCc1ccc([N+](=O)[O-])nn1 333.6, H-Cl in Cl (hydrogen chloride) 431.1; ΔH 733.8 - 764.7 = -30.9 kJ/mol